Electron affinities of radicals (computed, isolated molecules, 298.15 K, ±0.02 eV)

{"radical": "[NH]N1CCOC(CO)C1", "anion": "[NH-]N1CCOC(CO)C1", "electron_affinity_ev": 0.485}
{"radical": "NN1CCOC(C[O])C1", "anion": "NN1CCOC(C[O-])C1", "electron_affinity_ev": 2.126}